Computed deprotonation enthalpies (gas phase, 298.15 K, ±0.02 eV)

**CS(=O)(=O)CC=Cc1cccc(C=O)c1**

ion formed,atom,deprotonation enthalpy (eV)
CS(=O)(=O)[CH-]C=Cc1cccc(C=O)c1,C,14.717
[CH2-]S(=O)(=O)CC=Cc1cccc(C=O)c1,C,15.551

**NNC(=S)NCc1ccccc1**

ion formed,atom,deprotonation enthalpy (eV)
NNC(=S)[N-]Cc1ccccc1,N,14.732
N[N-]C(=S)NCc1ccccc1,N,14.773
[NH-]NC(=S)NCc1ccccc1,N,15.589